Computed isomers of C8H19N (gas phase, 298.15 K, from a machine-learned potential, ±0.018 eV):

isomer: enthalpy above the lowest of these (eV)
- CCC[C@H](C)CN(C)C: 0.371
- CCC(C)(C)CN(C)C: 0.367
- CC(C)[C@H](C)CN(C)C: 0.340
- CC(C)CNCC(C)C: 0.031
- CCCNCC(C)(C)C: 0.000